**Bonds broken and formed, calculated (isolated molecules, 298.15 K, bond dissociation enthalpies in kcal/mol, ±0.5 kcal/mol)**

FCC=COCc1ccco1 + ammonia, N -> NCF + C=COCc1ccco1
Broken: C-C in FCC=COCc1ccco1 103.7, N-H in ammonia, N 107.2
Formed: C-N in NCF 95.8, C-H in C=COCc1ccco1 113.0
ΔH = 210.9 - 208.8 = 2.1 kcal/mol

N#CC=COCB(O)O + ammonia, N -> N#CN + C=COCB(O)O
Broken: C-C in N#CC=COCB(O)O 136.1, N-H in ammonia, N 107.2
Formed: C-N in N#CN 116.9, C-H in C=COCB(O)O 114.6
ΔH = 243.3 - 231.5 = 11.8 kcal/mol

N#CCC=COCCCl + ammonia, N -> NCl + CCOC=CCC#N
Broken: Cl-C in N#CCC=COCCCl 84.5, N-H in ammonia, N 107.2
Formed: Cl-N in NCl 61.3, C-H in CCOC=CCC#N 102.9
ΔH = 191.7 - 164.2 = 27.5 kcal/mol

N#CCOC=CC(F)F + hydrogen peroxide, OO -> N#CCOC=CO + OC(F)F
Broken: C-C in N#CCOC=CC(F)F 105.3, O-O in hydrogen peroxide, OO 50.1
Formed: C-O in N#CCOC=CO 108.0, C-O in OC(F)F 111.9
ΔH = 155.4 - 219.9 = -64.5 kcal/mol